# Reaction energies, computed (gas phase, 298.15 K, ±3 kJ/mol)

reaction,type,heat of reaction (kJ/mol),Gibbs energy of reaction (kJ/mol)
O=[N+]([O-])c1cccc(CCCl)c1 + chlorine (ClCl) = O=[N+]([O-])c1cccc(CC(Cl)Cl)c1 + hydrogen chloride (Cl),chlorination of a saturated carbon,-113,-110
O=[N+]([O-])c1cccc(CCCl)c1 + chlorine (ClCl) = O=[N+]([O-])c1cc(CCCl)ccc1Cl + hydrogen chloride (Cl),chlorination of the aromatic ring,-91,-91
O=[N+]([O-])c1cccc(CCCl)c1 + methane (C) = CCc1cccc([N+](=O)[O-])c1 + chloromethane (CCl),exchange of groups with methane,17,10
O=[N+]([O-])c1cccc(CCCl)c1 + chlorine (ClCl) = O=[N+]([O-])c1ccc(Cl)c(CCCl)c1 + hydrogen chloride (Cl),chlorination of the aromatic ring,-121,-119
O=[N+]([O-])c1cccc(COc2ccccc2)c1 + chlorine (ClCl) = O=[N+]([O-])c1cccc(COc2cccc(Cl)c2)c1 + hydrogen chloride (Cl),chlorination of the aromatic ring,-123,-119
O=[N+]([O-])c1cccc(COc2ccccc2)c1 + methane (C) = anisole (COc1ccccc1) + Cc1cccc([N+](=O)[O-])c1,exchange of groups with methane,16,1
O=[N+]([O-])c1cccc(COc2ccccc2)c1 + chlorine (ClCl) = O=[N+]([O-])c1cccc(COc2ccccc2Cl)c1 + hydrogen chloride (Cl),chlorination of the aromatic ring,-116,-115
O=[N+]([O-])c1cccc(COc2ccccc2)c1 + 3 hydrogen ([H][H]) = Nc1cccc(COc2ccccc2)c1 + 2 water (O),reduction of the nitro group with hydrogen,-460,-447
OB(O)Cc1cccc(CF)c1 + nitric acid (O[N+](=O)[O-]) = O=[N+]([O-])c1ccc(CB(O)O)cc1CF + water (O),nitration of the aromatic ring with nitric acid,-123,-113
OB(O)Cc1cccc(CF)c1 + nitric acid (O[N+](=O)[O-]) = O=[N+]([O-])c1c(CF)cccc1CB(O)O + water (O),nitration of the aromatic ring with nitric acid,-119,-109
OB(O)Cc1cccc(CF)c1 + methane (C) = CB(O)O + Cc1cccc(CF)c1,exchange of groups with methane,12,-2
OB(O)Cc1cccc(CF)c1 + chlorine (ClCl) = OB(O)Cc1cc(Cl)cc(CF)c1 + hydrogen chloride (Cl),chlorination of the aromatic ring,-122,-120
OCCCc1cccc(Cc2ccccc2)c1 + methane (C) = 1-propanol (CCCO) + Cc1cccc(Cc2ccccc2)c1,exchange of groups with methane,16,1
OCCCc1cccc(Cc2ccccc2)c1 + chlorine (ClCl) = OCCC(Cl)c1cccc(Cc2ccccc2)c1 + hydrogen chloride (Cl),chlorination of a saturated carbon,-126,-124
OCCCc1cccc(Cc2ccccc2)c1 + methane (C) = Cc1cccc(CCCO)c1 + toluene (Cc1ccccc1),exchange of groups with methane,12,-5
OCCCc1cccc(Cc2ccccc2)c1 = O=CCCc1cccc(Cc2ccccc2)c1 + hydrogen ([H][H]),loss of hydrogen from the alcohol,71,35
OCCc1cccc(-c2ccccc2)c1 = O=CCc1cccc(-c2ccccc2)c1 + hydrogen ([H][H]),loss of hydrogen from the alcohol,77,39
OCCc1cccc(-c2ccccc2)c1 + chlorine (ClCl) = OCC(Cl)c1cccc(-c2ccccc2)c1 + hydrogen chloride (Cl),chlorination of a saturated carbon,-126,-122
OCCc1cccc(-c2ccccc2)c1 + chlorine (ClCl) = OCCc1cccc(-c2ccc(Cl)cc2)c1 + hydrogen chloride (Cl),chlorination of the aromatic ring,-123,-121
OCCc1cccc(-c2ccccc2)c1 = C=Cc1cccc(-c2ccccc2)c1 + water (O),loss of water,32,-16
OCc1cccc(Br)c1 + hydrogen chloride (Cl) = OCc1cccc(Cl)c1 + hydrogen bromide (Br),exchange of bromine for chlorine,4,4
OCc1cccc(Br)c1 + chlorine (ClCl) = OCc1ccc(Cl)c(Br)c1 + hydrogen chloride (Cl),chlorination of the aromatic ring,-112,-110
OCc1cccc(Br)c1 + chlorine (ClCl) = OCc1cc(Cl)cc(Br)c1 + hydrogen chloride (Cl),chlorination of the aromatic ring,-120,-118
OCc1cccc(Br)c1 + methane (C) = methanol (CO) + Cc1cccc(Br)c1,exchange of groups with methane,18,8